Conformers (calculated, gas phase, atoms numbered as in the SMILES, hydrogens last, ±0.1 kcal/mol)

Cc1ccc(CO[SiH2]N(C)C)cc1

{"conformer": "1", "shape": "C4-C5-C6-O7 45°; C5-C6-O7-Si8 70°; C6-O7-Si8-N9 -74°; O7-Si8-N9-C10 -71°", "relative_energy_kcal_per_mol": 0.00}
{"conformer": "2", "shape": "C4-C5-C6-O7 -134°; C5-C6-O7-Si8 84°; C6-O7-Si8-N9 -54°; O7-Si8-N9-C10 96°", "relative_energy_kcal_per_mol": 0.40}
{"conformer": "3", "shape": "C4-C5-C6-O7 133°; C5-C6-O7-Si8 -80°; C6-O7-Si8-N9 60°; O7-Si8-N9-C10 -94°", "relative_energy_kcal_per_mol": 0.40}
{"conformer": "4", "shape": "C4-C5-C6-O7 -27°; C5-C6-O7-Si8 -179°; C6-O7-Si8-N9 174°; O7-Si8-N9-C10 -78°", "relative_energy_kcal_per_mol": 3.23}
{"conformer": "5", "shape": "C4-C5-C6-O7 -139°; C5-C6-O7-Si8 86°; C6-O7-Si8-N9 -179°; O7-Si8-N9-C10 -73°", "relative_energy_kcal_per_mol": 3.24}

OCC1=CCC[C@H]1CCl

{"conformer": "1", "shape": "H10-O1-C2-C3 49°; O1-C2-C3-C4 -113°; C6-C7-C8-Cl9 61°", "relative_energy_kcal_per_mol": 0.00}
{"conformer": "2", "shape": "H10-O1-C2-C3 -59°; O1-C2-C3-C4 127°; C6-C7-C8-Cl9 58°", "relative_energy_kcal_per_mol": 0.74}
{"conformer": "3", "shape": "H10-O1-C2-C3 77°; O1-C2-C3-C4 116°; C6-C7-C8-Cl9 -168°", "relative_energy_kcal_per_mol": 0.95}
{"conformer": "4", "shape": "H10-O1-C2-C3 56°; O1-C2-C3-C4 7°; C6-C7-C8-Cl9 63°", "relative_energy_kcal_per_mol": 1.77}
{"conformer": "5", "shape": "H10-O1-C2-C3 57°; O1-C2-C3-C4 6°; C6-C7-C8-Cl9 -63°", "relative_energy_kcal_per_mol": 1.82}

O=S(=O)(c1ncc2nonc2n1)[C@H]1CC[C@@H]2CCC[C@H]2CNC1

{"conformer": "1", "shape": "O1-S2-C4-N5 -58°; O1-S2-C13-C14 163°", "relative_energy_kcal_per_mol": 0.00}
{"conformer": "2", "shape": "O1-S2-C4-N5 78°; O1-S2-C13-C14 175°", "relative_energy_kcal_per_mol": 0.05}
{"conformer": "3", "shape": "O1-S2-C4-N5 -71°; O1-S2-C13-C14 51°", "relative_energy_kcal_per_mol": 1.30}
{"conformer": "4", "shape": "O1-S2-C4-N5 180°; O1-S2-C13-C14 49°", "relative_energy_kcal_per_mol": 1.69}
{"conformer": "5", "shape": "O1-S2-C4-N5 -156°; O1-S2-C13-C14 180°", "relative_energy_kcal_per_mol": 1.93}

O=S(=O)(c1ncc2nonc2n1)[C@H]1CC[C@@H]2CCC[C@@H]2CNC1

{"conformer": "1", "shape": "O1-S2-C4-N5 -72°; O1-S2-C13-C14 58°", "relative_energy_kcal_per_mol": 0.00}
{"conformer": "2", "shape": "O1-S2-C4-N5 -52°; O1-S2-C13-C14 -45°", "relative_energy_kcal_per_mol": 0.72}
{"conformer": "3", "shape": "O1-S2-C4-N5 -170°; O1-S2-C13-C14 172°", "relative_energy_kcal_per_mol": 1.45}
{"conformer": "4", "shape": "O1-S2-C4-N5 13°; O1-S2-C13-C14 174°", "relative_energy_kcal_per_mol": 1.75}
{"conformer": "5", "shape": "O1-S2-C4-N5 -163°; O1-S2-C13-C14 -75°", "relative_energy_kcal_per_mol": 2.04}

CN(CC[C@H]1CC[C@@H]2SCCC[C@@H]12)c1cccnc1

{"conformer": "1", "shape": "C1-N2-C3-C4 -75°; N2-C3-C4-C5 -175°; C3-C4-C5-C6 68°; C1-N2-C14-C15 170°; C7 on C8 equatorial; C5 on C13 equatorial", "relative_energy_kcal_per_mol": 0.00}
{"conformer": "2", "shape": "C1-N2-C3-C4 -96°; N2-C3-C4-C5 58°; C3-C4-C5-C6 64°; C1-N2-C14-C15 179°; C7 on C8 equatorial; C5 on C13 equatorial", "relative_energy_kcal_per_mol": 0.14}
{"conformer": "3", "shape": "C1-N2-C3-C4 -106°; N2-C3-C4-C5 63°; C3-C4-C5-C6 66°; C1-N2-C14-C15 -176°; C7 on C8 equatorial; C5 on C13 equatorial", "relative_energy_kcal_per_mol": 0.41}
{"conformer": "4", "shape": "C1-N2-C3-C4 105°; N2-C3-C4-C5 -179°; C3-C4-C5-C6 67°; C1-N2-C14-C15 178°; C7 on C8 equatorial; C5 on C13 equatorial", "relative_energy_kcal_per_mol": 0.87}
{"conformer": "5", "shape": "C1-N2-C3-C4 -78°; N2-C3-C4-C5 -173°; C3-C4-C5-C6 158°; C1-N2-C14-C15 -12°; C7 on C8 equatorial; C5 on C13 equatorial", "relative_energy_kcal_per_mol": 1.54}

CO[C@H]1C[C@H](C(C)C)C[C@H]2SCC[C@H]21

{"conformer": "1", "shape": "C1-O2-C3-C4 76°; C4-C5-C6-C7 55°; O2 on C3 equatorial; C6 on C5 axial; S11 on C10 equatorial; C13 on C14 axial", "relative_energy_kcal_per_mol": 0.00}
{"conformer": "2", "shape": "C1-O2-C3-C4 68°; C4-C5-C6-C7 57°", "relative_energy_kcal_per_mol": 1.91}
{"conformer": "3", "shape": "C1-O2-C3-C4 67°; C4-C5-C6-C7 -69°", "relative_energy_kcal_per_mol": 2.11}
{"conformer": "4", "shape": "C1-O2-C3-C4 162°; C4-C5-C6-C7 161°", "relative_energy_kcal_per_mol": 2.33}
{"conformer": "5", "shape": "C1-O2-C3-C4 68°; C4-C5-C6-C7 -73°", "relative_energy_kcal_per_mol": 2.50}